## Computed conformers (gas phase, atoms numbered as in the SMILES, hydrogens last, ±0.4 kJ/mol)

### CC(C)[C@]12CCO[C@H]1CC[C@@H](C(F)F)C2

conformer: shape, energy above the lowest (kJ/mol)
1: C1-C2-C4-C5 72°; C10-C11-C12-F13 -60°; C2 on C4 axial; C5 on C4 equatorial; O7 on C8 axial; C12 on C11 equatorial, 0.00
2: C1-C2-C4-C5 73°; C10-C11-C12-F13 58°; C2 on C4 axial; C5 on C4 equatorial; O7 on C8 axial; C12 on C11 equatorial, 2.96
3: C1-C2-C4-C5 -55°; C10-C11-C12-F13 58°; C2 on C4 axial; C5 on C4 axial; O7 on C8 axial; C12 on C11 equatorial, 9.11
4: C1-C2-C4-C5 -162°; C10-C11-C12-F13 -61°; C2 on C4 axial; C5 on C4 equatorial; O7 on C8 axial; C12 on C11 equatorial, 10.96
5: C1-C2-C4-C5 -163°; C10-C11-C12-F13 58°; C2 on C4 axial; C5 on C4 equatorial; O7 on C8 axial; C12 on C11 equatorial, 14.26

### CC(C)[C@]12CCO[C@@H]1CC[C@@H](C(F)F)C2

1: C1-C2-C4-C5 -76°; C10-C11-C12-F13 -59°; C2 on C4 axial; C5 on C4 equatorial; O7 on C8 equatorial; C12 on C11 equatorial, 0.00
2: C1-C2-C4-C5 -87°; C10-C11-C12-F13 -60°; C2 on C4 axial; C5 on C4 equatorial; O7 on C8 equatorial; C12 on C11 equatorial, 17.91
3: C1-C2-C4-C5 -169°; C10-C11-C12-F13 67°; C2 on C4 axial; C5 on C4 equatorial; O7 on C8 equatorial; C12 on C11 equatorial, 22.23
4: C1-C2-C4-C5 64°; C10-C11-C12-F13 -58°; C2 on C4 axial; C5 on C4 equatorial; O7 on C8 equatorial; C12 on C11 equatorial, 26.39
5: C1-C2-C4-C5 52°; C10-C11-C12-F13 65°, 31.23

### CC(C)[C@]12CCO[C@@H]1N[C@H](S(=O)(=O)c1nc(C(F)(F)F)c[nH]1)CC2

1: C1-C2-C4-C5 -79°; N9-C10-S11-O12 54°; C10-S11-C14-N15 -70°; N15-C16-C17-F18 -59°; C2 on C4 axial; C5 on C4 equatorial; O7 on C8 equatorial; S11 on C10 equatorial, 0.00
2: C1-C2-C4-C5 -79°; N9-C10-S11-O12 161°; C10-S11-C14-N15 53°; N15-C16-C17-F18 -62°; C2 on C4 axial; C5 on C4 equatorial; O7 on C8 equatorial; S11 on C10 equatorial, 13.49
3: C1-C2-C4-C5 148°; N9-C10-S11-O12 47°; C10-S11-C14-N15 -79°; N15-C16-C17-F18 60°; C2 on C4 axial; C5 on C4 equatorial; O7 on C8 equatorial; S11 on C10 equatorial, 14.57
4: C1-C2-C4-C5 -80°; N9-C10-S11-O12 175°; C10-S11-C14-N15 -50°; N15-C16-C17-F18 -61°; C2 on C4 axial; C5 on C4 equatorial; O7 on C8 equatorial; S11 on C10 equatorial; hydrogen bond N9-H···N15 2.29 Å, 19.69

### CC(C)[C@]12CCO[C@@H]1N[C@@H](S(=O)(=O)c1nc(C(F)(F)F)c[nH]1)CC2

1: C1-C2-C4-C5 46°; N9-C10-S11-O12 55°; C10-S11-C14-N15 -62°; N15-C16-C17-F18 -60°, 0.00
2: C1-C2-C4-C5 -79°; N9-C10-S11-O12 -24°; C10-S11-C14-N15 -72°; N15-C16-C17-F18 -61°; C2 on C4 axial; C5 on C4 equatorial; O7 on C8 equatorial; S11 on C10 axial, 0.17
3: C1-C2-C4-C5 -81°; N9-C10-S11-O12 -169°; C10-S11-C14-N15 55°; N15-C16-C17-F18 179°; C2 on C4 axial; C5 on C4 equatorial; O7 on C8 equatorial; S11 on C10 axial; hydrogen bond N9-H···N15 2.28 Å, 0.90
4: C1-C2-C4-C5 -80°; N9-C10-S11-O12 -163°; C10-S11-C14-N15 -55°; N15-C16-C17-F18 -61°; C2 on C4 axial; C5 on C4 equatorial; O7 on C8 equatorial; S11 on C10 axial, 1.33
5: C1-C2-C4-C5 46°; N9-C10-S11-O12 168°; C10-S11-C14-N15 80°; N15-C16-C17-F18 -178°, 4.99